Calculated reaction thermochemistry (isolated molecules, 298.15 K, ±2 kJ/mol)

reaction	type	heat of reaction (kJ/mol)	Gibbs energy of reaction (kJ/mol)
NC(=O)CC#CCCl + O (water) → NC(=O)CC#CCO + Cl (hydrogen chloride)	exchange of chlorine for hydroxyl	21.4	22.7
NC(=O)CC#CCCl + [H][H] (hydrogen) → NC(=O)CC=CCCl	hydrogenation of the C#C bond to C=C	-173.3	-134.3
NC(=O)CC#CCO + O (water) → N (ammonia) + O=C(O)CC#CCO	hydrolysis of the C(=O)-N bond	15.4	15.6
NC(=O)CC#CCO + C (methane) → C#CCO (hydroxymethylacetylene) + CCC(N)=O	exchange of groups with methane	29.6	20.6
NCC#CCC(=O)O + ClCl (chlorine) → NC(Cl)C#CCC(=O)O + Cl (hydrogen chloride)	chlorination of a saturated carbon	-130.3	-126.5
NCC#CCC(=O)O + [H][H] (hydrogen) → NCC=CCC(=O)O	hydrogenation of the C#C bond to C=C	-178.0	-131.0
NCC#CCC(N)=O + C (methane) → CCC#CCN + NC=O (formamide)	exchange of groups with methane	37.0	27.3
NCC#CCC(N)=O + ClCl (chlorine) → NC(=O)CC#CC(N)Cl + Cl (hydrogen chloride)	chlorination of a saturated carbon	-135.0	-130.8
NCC#CCC1CC1 + ClCl (chlorine) → NCC#CCC1(Cl)CC1 + Cl (hydrogen chloride)	chlorination of a saturated carbon	-125.8	-122.7
NCC#CCC1CC1 + C (methane) → C#CCN (aminomethylacetylene) + CCC1CC1 (ethylcyclopropane)	exchange of groups with methane	26.3	20.5
NCC#CCCO + [H][H] (hydrogen) → NCC=CCCO	hydrogenation of the C#C bond to C=C	-166.4	-122.1
NCC#CCCO + ClCl (chlorine) → NCC#CCC(O)Cl + Cl (hydrogen chloride)	chlorination of a saturated carbon	-141.2	-137.8
NCC#CCN + C (methane) → C#CCN (aminomethylacetylene) + CCN (ethylamine)	exchange of groups with methane	22.0	15.7
NCC#CCN + [H][H] (hydrogen) → NCC=CCN	hydrogenation of the C#C bond to C=C	-168.2	-128.7
NCCC#CCBr + C (methane) → C#CCBr + CCCN	exchange of groups with methane	34.5	27.4
NCCC#CCBr + Cl (hydrogen chloride) → NCCC#CCCl + Br (hydrogen bromide)	exchange of bromine for chlorine	12.1	11.4